Computed geometry and vibrations (gas phase, Å, at the energy minimum):

C=C[C@H](OC/C=C\COC)c1ccco1, C12H16O3:

Frequencies (harmonic, cm-1): 23, 41, 66, 69, 83, 98, 117, 126, 175, 196, 232, 240, 271, 313, 358, 379, 407, 462, 467, 539, 607, 613, 644, 720, 735, 755, 799, 840, 885, 898, 919, 945, 956, 981, 986, 995, 1006, 1015, 1020, 1028, 1035, 1102, 1114, 1146, 1163, 1184, 1186, 1190, 1227, 1246, 1257, 1268, 1279, 1301, 1312, 1331, 1350, 1365, 1407, 1425, 1453, 1465, 1480, 1495, 1499, 1511, 1522, 1544, 1635, 1698, 1718, 2976, 2992, 3028, 3035, 3048, 3051, 3097, 3139, 3146, 3148, 3169, 3179, 3240, 3247, 3261, 3289
Zero-point energy: 162.9 kcal/mol
Entropy at 298.15 K (vibrations below 60 cm^-1 counted as 60): 527.1 J/(mol K)
Rotational constants (GHz): 0.740, 0.454, 0.343

31
C=C[C@H](OC/C=C\COC)c1ccco1 C12H16O3
C -0.263 -1.075 -4.037
C -0.845 -1.420 -2.893
C -0.305 -1.036 -1.550
O -0.089 -2.256 -0.844
C 0.458 -2.076 0.456
C 1.839 -1.499 0.396
C 2.291 -0.420 1.038
C 1.522 0.445 1.980
O 1.685 1.791 1.567
C 1.014 2.672 2.439
C -1.230 -0.120 -0.820
C -1.051 1.101 -0.254
C -2.317 1.473 0.304
C -3.159 0.445 0.036
O -2.517 -0.536 -0.649
H 0.652 -0.496 -4.049
H -0.685 -1.357 -4.990
H -1.758 -2.002 -2.881
H 0.639 -0.495 -1.674
H 0.486 -3.077 0.884
H -0.210 -1.465 1.068
H 2.520 -2.032 -0.259
H 3.320 -0.115 0.888
H 1.911 0.330 3.000
H 0.459 0.188 1.999
H 1.175 3.680 2.069
H -0.060 2.460 2.462
H 1.407 2.594 3.457
H -0.125 1.651 -0.221
H -2.567 2.379 0.828
H -4.197 0.267 0.249

NC(=O)[C@@H]1C=C[C@H]([SiH3])C=C1, C7H11NOSi:

Frequencies (harmonic, cm-1): 39, 61, 137, 148, 162, 207, 273, 290, 378, 432, 456, 526, 566, 573, 587, 624, 646, 688, 738, 773, 832, 895, 915, 935, 947, 960, 962, 997, 1000, 1006, 1014, 1096, 1110, 1139, 1184, 1222, 1275, 1332, 1357, 1368, 1399, 1440, 1618, 1669, 1717, 1765, 2244, 2250, 2256, 3012, 3046, 3156, 3162, 3178, 3190, 3597, 3735
Zero-point energy: 103.3 kcal/mol
Entropy at 298.15 K (vibrations below 60 cm^-1 counted as 60): 423.4 J/(mol K)
Rotational constants (GHz): 2.018, 0.754, 0.715

21
NC(=O)[C@@H]1C=C[C@H]([SiH3])C=C1 C7H11NOSi
N -2.262 -0.351 -0.925
C -1.418 0.084 -1.894
O -1.797 0.667 -2.891
C 0.072 -0.181 -1.648
C 0.357 -1.363 -0.769
C 0.919 -1.266 0.440
C 1.302 0.034 1.071
Si 0.167 0.376 2.542
C 1.235 1.175 0.103
C 0.682 1.084 -1.107
H -3.225 -0.077 -0.986
H -1.904 -0.718 -0.064
H 0.469 -0.362 -2.650
H 0.101 -2.340 -1.158
H 1.106 -2.169 1.010
H 2.313 -0.043 1.488
H 0.514 1.666 3.169
H -1.229 0.422 2.062
H 0.299 -0.706 3.539
H 1.653 2.122 0.424
H 0.646 1.948 -1.757

NC(=O)[C@@H]1C=C[C@@H]([SiH3])C=C1, C7H11NOSi:

Frequencies (harmonic, cm-1): 34, 43, 119, 121, 161, 233, 280, 296, 377, 423, 437, 529, 573, 580, 585, 615, 644, 691, 741, 776, 831, 904, 920, 925, 943, 961, 962, 995, 999, 1010, 1020, 1097, 1110, 1137, 1185, 1222, 1272, 1330, 1345, 1370, 1400, 1442, 1620, 1670, 1718, 1768, 2244, 2250, 2266, 3013, 3037, 3153, 3159, 3174, 3184, 3598, 3736
Zero-point energy: 103.3 kcal/mol
Entropy at 298.15 K (vibrations below 60 cm^-1 counted as 60): 425.6 J/(mol K)
Rotational constants (GHz): 2.991, 0.609, 0.569

21
NC(=O)[C@@H]1C=C[C@@H]([SiH3])C=C1 C7H11NOSi
N -1.891 -0.828 2.266
C -2.224 0.195 1.438
O -3.126 0.974 1.678
C -1.357 0.329 0.183
C -0.830 -0.984 -0.319
C 0.461 -1.221 -0.563
C 1.532 -0.186 -0.425
Si 2.186 0.259 -2.144
C 1.039 1.054 0.253
C -0.249 1.299 0.498
H -1.065 -1.370 2.098
H -2.339 -0.873 3.163
H -2.029 0.776 -0.555
H -1.554 -1.774 -0.483
H 0.761 -2.198 -0.924
H 2.387 -0.600 0.120
H 3.275 1.249 -2.020
H 2.707 -0.956 -2.805
H 1.085 0.826 -2.945
H 1.778 1.800 0.521
H -0.547 2.229 0.965

C=CCC(=C=O)Cc1ccc(Cl)cc1, C12H11ClO:

Frequencies (harmonic, cm-1): 22, 31, 54, 68, 86, 137, 148, 187, 261, 284, 332, 364, 390, 412, 415, 451, 509, 532, 623, 640, 664, 691, 732, 790, 828, 843, 846, 907, 940, 943, 955, 969, 983, 1021, 1036, 1114, 1119, 1122, 1188, 1196, 1217, 1230, 1256, 1298, 1310, 1318, 1327, 1352, 1434, 1439, 1454, 1480, 1481, 1530, 1623, 1646, 1690, 2175, 3029, 3037, 3081, 3084, 3140, 3154, 3177, 3180, 3211, 3212, 3236
Zero-point energy: 122.4 kcal/mol
Entropy at 298.15 K (vibrations below 60 cm^-1 counted as 60): 493.5 J/(mol K)
Rotational constants (GHz): 1.060, 0.306, 0.260

25
C=CCC(=C=O)Cc1ccc(Cl)cc1 C12H11ClO
C -0.652 -2.878 0.688
C -0.908 -2.012 1.667
C -0.057 -0.812 1.964
C -0.810 0.476 1.709
C -1.013 1.329 2.686
O -1.192 2.088 3.555
C -1.317 0.779 0.318
C -0.200 0.823 -0.698
C 0.861 1.716 -0.546
C 1.892 1.767 -1.474
C 1.862 0.908 -2.566
Cl 3.146 0.965 -3.728
C 0.824 0.006 -2.738
C -0.201 -0.030 -1.797
H -1.295 -3.727 0.505
H 0.215 -2.760 0.052
H -1.789 -2.142 2.287
H 0.835 -0.836 1.333
H 0.278 -0.841 3.002
H -2.033 0.009 0.022
H -1.852 1.730 0.319
H 0.885 2.375 0.312
H 2.711 2.461 -1.359
H 0.821 -0.657 -3.590
H -1.012 -0.737 -1.921

CN(C)c1cc(C(F)(F)F)cc(S(C)(=O)=O)c1, C10H12F3NO2S:

Frequencies (harmonic, cm-1): 5, 28, 59, 73, 106, 121, 128, 144, 162, 202, 211, 246, 268, 274, 283, 309, 324, 340, 357, 435, 449, 474, 524, 526, 540, 560, 606, 613, 656, 708, 710, 771, 846, 858, 880, 891, 904, 975, 977, 994, 1022, 1089, 1128, 1135, 1139, 1156, 1177, 1187, 1209, 1220, 1270, 1315, 1337, 1351, 1360, 1380, 1407, 1452, 1459, 1462, 1479, 1488, 1499, 1500, 1519, 1522, 1543, 1632, 1658, 2997, 3005, 3060, 3088, 3091, 3142, 3152, 3166, 3177, 3226, 3229, 3231
Zero-point energy: 136.1 kcal/mol
Entropy at 298.15 K (vibrations below 60 cm^-1 counted as 60): 554.8 J/(mol K)
Rotational constants (GHz): 0.456, 0.333, 0.209

29
CN(C)c1cc(C(F)(F)F)cc(S(C)(=O)=O)c1 C10H12F3NO2S
C -1.131 2.219 2.043
N -1.670 1.064 1.351
C -3.104 1.019 1.157
C -0.867 0.421 0.437
C -1.398 -0.486 -0.495
C -0.572 -1.143 -1.400
C -1.207 -2.122 -2.347
F -2.321 -1.626 -2.900
F -1.562 -3.251 -1.716
F -0.387 -2.467 -3.340
C 0.797 -0.931 -1.430
C 1.314 -0.029 -0.507
S 3.056 0.275 -0.493
C 3.691 -1.074 0.456
O 3.544 0.132 -1.832
O 3.291 1.479 0.249
C 0.523 0.646 0.407
H -1.897 2.617 2.701
H -0.279 1.938 2.660
H -0.814 3.008 1.354
H -3.413 1.456 0.201
H -3.581 1.571 1.962
H -3.466 -0.007 1.202
H -2.458 -0.677 -0.533
H 1.434 -1.412 -2.156
H 4.768 -0.929 0.496
H 3.262 -1.039 1.453
H 3.449 -2.006 -0.047
H 0.998 1.354 1.067

C=C[C@H](O/C=C/C1CC1)[S@](C)=O, C9H14O2S:

Frequencies (harmonic, cm-1): 39, 44, 57, 98, 120, 135, 168, 183, 209, 218, 247, 283, 321, 351, 413, 424, 487, 542, 603, 670, 689, 785, 790, 817, 830, 858, 923, 935, 951, 954, 961, 984, 1016, 1034, 1042, 1053, 1083, 1104, 1119, 1137, 1153, 1204, 1215, 1234, 1241, 1314, 1325, 1329, 1364, 1366, 1412, 1451, 1454, 1466, 1472, 1515, 1688, 1707, 3041, 3049, 3146, 3148, 3154, 3156, 3160, 3164, 3178, 3186, 3214, 3234, 3246, 3255
Zero-point energy: 134.3 kcal/mol
Entropy at 298.15 K (vibrations below 60 cm^-1 counted as 60): 491.0 J/(mol K)
Rotational constants (GHz): 1.373, 0.438, 0.376

26
C=C[C@H](O/C=C/C1CC1)[S@](C)=O C9H14O2S
C 0.800 -1.466 -3.310
C 1.452 -0.579 -2.561
C 1.025 -0.162 -1.199
O -0.197 -0.748 -0.849
C -0.494 -0.869 0.483
C 0.177 -0.380 1.525
C -0.269 -0.592 2.923
C -1.722 -0.741 3.269
C -0.986 0.515 3.650
S 0.902 1.694 -1.099
C -0.285 1.893 -2.426
O 2.212 2.194 -1.584
H -0.096 -1.951 -2.954
H 1.165 -1.725 -4.293
H 2.350 -0.089 -2.915
H 1.806 -0.394 -0.469
H -1.400 -1.444 0.603
H 1.075 0.209 1.388
H 0.415 -1.167 3.534
H -2.446 -0.666 2.472
H -1.982 -1.434 4.054
H -0.753 0.674 4.692
H -1.208 1.406 3.083
H 0.177 1.597 -3.365
H -0.556 2.945 -2.447
H -1.158 1.279 -2.208